Geometry, calculated (isolated molecules, Å, at the energy minimum):

34
C13H17N3O
H 1.227 1.737 -1.149
O -1.759 -2.298 -1.812
C 0.275 -4.142 -1.318
H 1.366 -5.976 -0.970
C 0.314 3.713 1.026
C 0.760 2.238 0.893
H 0.909 4.247 1.765
H -1.771 3.043 0.877
C -0.060 0.186 -0.361
H 0.206 2.035 2.975
H -0.730 -4.537 -1.308
H 0.264 4.302 0.111
C -0.337 -0.369 -1.768
N 2.636 -4.382 -1.164
H -1.450 3.777 2.457
H -1.691 -0.917 0.558
H 1.800 2.011 1.126
N 1.747 -2.289 -1.538
H 0.540 -0.201 -2.392
C -0.271 1.897 2.002
C -1.292 0.099 0.536
H -2.078 0.728 0.105
C 0.510 -2.793 -1.517
N 2.789 -3.087 -1.365
H 0.752 -0.397 0.088
C -0.641 -1.836 -1.725
H -1.201 0.135 -2.201
H -1.873 0.576 2.565
C -0.966 0.549 1.957
H -0.308 -0.199 2.409
C -1.012 3.205 1.641
C 0.383 1.642 -0.462
H -0.444 2.210 -0.902
C 1.406 -4.909 -1.139

Structure: O=C(C[C@@H]1CC[C@@H]2CC[C@@H]2C1)c1ccnnn1

34
C13H17N3O
H 2.519 -1.760 1.637
H -3.385 -0.195 -3.110
C 1.946 -1.248 2.411
H -3.608 -2.702 -3.599
H -1.614 0.150 0.504
H 0.936 2.775 1.723
N -0.652 -2.705 -2.261
O -2.053 1.717 -2.199
C -1.428 -0.535 -2.286
N -0.472 -1.420 -1.993
H -0.839 2.541 0.155
H 0.698 -0.847 0.316
N -1.762 -3.137 -2.827
C 0.113 1.309 -1.285
H 0.157 -2.596 1.956
H 0.839 0.505 -1.367
C -2.733 -2.268 -3.136
H 1.592 3.019 0.117
C -1.179 0.915 -1.944
H 2.633 0.730 0.205
H 1.173 0.687 2.874
H 0.487 2.180 -1.826
C 0.431 -1.597 2.289
C -2.619 -0.919 -2.878
C 2.256 1.199 1.117
H 3.102 1.676 1.614
H -1.099 0.975 1.967
C 1.551 0.179 1.977
C -0.124 1.716 0.182
C 0.350 -0.440 1.271
C -0.742 0.569 1.017
H -0.093 -1.358 3.214
C 1.187 2.261 0.791
H 2.432 -1.379 3.375

Structure: O=C(C[C@@H]1CC[C@@H]2CC[C@H]2C1)c1ccnnn1

34
C13H17N3O
H 1.763 -0.617 -0.954
C 0.976 -0.594 -0.193
H -5.238 -2.904 -1.069
C 1.437 2.120 1.169
C 0.050 0.616 -0.430
H 4.108 0.590 2.681
N -4.369 0.119 -0.275
H 0.261 0.680 -2.584
H 3.548 -1.344 1.151
H 3.066 0.944 0.467
H 1.491 2.116 -0.981
C -3.355 -2.011 -1.644
H 2.498 0.444 3.426
C 2.342 0.920 1.291
N -3.171 0.215 -0.831
H 2.577 -1.921 2.527
C -0.541 0.611 -1.849
H 1.969 3.072 1.211
C 2.772 -1.077 1.868
H -1.211 1.465 -1.955
H -2.934 -2.839 -2.194
O -0.878 -1.546 -2.833
H -0.004 2.761 -0.327
N -5.082 -0.987 -0.369
H 0.697 2.118 1.974
C 3.071 0.312 2.508
C -4.592 -2.038 -1.039
H -0.779 0.542 0.281
C 0.741 1.974 -0.195
C 1.575 -0.392 1.177
H 0.762 -0.356 1.912
C -2.663 -0.820 -1.506
H 0.413 -1.526 -0.281
C -1.302 -0.648 -2.137

Structure: O=C(C[C@@H]1CC[C@H]2CC[C@@H]2C1)c1ccnnn1

49
C18H30O
C -0.137 0.952 2.596
H -0.350 1.629 -2.894
H 0.353 1.740 2.019
H -0.196 1.323 -1.170
C 2.908 1.351 -3.583
C -0.717 -1.414 -1.268
H 0.156 -3.387 1.438
H 1.066 0.073 0.317
H -2.879 0.840 4.709
C 2.216 2.670 -3.260
C -0.594 -0.165 1.663
C -0.557 -2.953 0.732
H -1.338 -0.564 -0.980
H 2.951 3.469 -3.149
C 1.377 2.549 -1.993
H -2.966 -1.490 3.805
H -2.007 2.001 2.712
H 3.484 1.439 -4.505
C 1.896 0.216 -3.705
H 0.857 3.486 -1.788
H -0.582 -1.682 3.159
H -1.347 0.011 4.925
H -0.880 -3.759 0.069
H 1.311 -1.127 1.567
C -1.309 -1.268 2.446
H 2.393 -0.730 -3.922
H 1.068 -2.320 -0.497
H 1.222 0.408 -4.543
C 0.074 -1.055 -2.510
C -2.025 0.425 4.172
H 3.621 1.117 -2.786
H 2.038 2.359 -1.141
H 1.752 -0.144 -1.601
H -1.388 -2.219 -1.567
C 0.571 -0.735 0.861
H 0.615 0.550 3.284
H -2.221 -3.187 2.086
H 1.567 2.948 -4.095
C -2.476 -0.693 3.240
H -2.498 -2.008 0.818
O -0.090 -1.675 -3.541
C 0.370 1.409 -2.100
C 1.073 0.085 -2.431
H -3.220 -0.302 2.537
C -1.302 1.523 3.398
H -0.949 2.299 4.079
C 0.160 -1.871 -0.083
C -1.741 -2.392 1.511
H -1.329 0.267 0.970

Structure: O=C(C[C@@H]1CC[C@@H]2CCCC[C@H]2C1)C1CCCCC1

49
C18H30O
H 1.512 -0.959 0.538
H 3.563 -0.985 -4.341
H 3.465 -1.267 -1.007
C -4.226 1.873 3.257
C -1.438 1.188 2.580
H -0.580 -0.430 -0.713
C -2.457 1.574 1.495
H 1.567 -4.074 -3.111
C -3.532 2.501 2.054
C 2.322 -0.457 -2.636
H 0.230 -0.673 -3.050
O -0.565 -0.952 1.992
H -1.410 0.320 4.550
C 0.385 -0.034 -1.039
H 3.384 0.688 0.486
C -2.142 0.565 3.779
H 1.502 1.077 2.038
C 0.756 0.894 1.256
H -0.074 -2.663 -1.489
H 2.242 0.512 -3.141
C 0.865 -2.377 -1.964
H -1.951 2.044 0.648
H 4.216 0.107 -1.789
C 0.901 -0.871 -2.208
H 2.523 1.621 -0.731
C 3.257 -0.282 -1.438
C -0.426 0.252 1.953
H -2.593 -0.378 3.464
C 1.049 -3.131 -3.294
H 1.174 -1.635 -4.861
C 2.679 0.607 -0.346
H -4.756 0.972 2.935
H 0.466 1.880 0.880
C 1.843 -2.305 -4.317
H -2.922 0.656 1.123
H 3.563 -2.175 -3.058
H 0.209 0.990 -1.391
H 0.075 -3.388 -3.713
C 2.920 -1.487 -3.617
H 2.289 -2.965 -5.062
H -0.916 2.100 2.891
H -3.070 3.446 2.356
H -3.716 1.026 5.179
H 1.656 -2.654 -1.264
C 1.349 0.047 0.141
H -4.257 2.737 1.274
H -2.742 2.409 4.715
H -4.974 2.557 3.660
C -3.213 1.498 4.334

Structure: O=C(C[C@@H]1CC[C@H]2CCCC[C@H]2C1)C1CCCCC1

57
C20H34OS2
H -3.415 1.844 2.605
H 2.834 -3.248 -2.523
H 0.927 -4.289 -3.777
C -2.234 0.535 0.607
C 3.284 -3.335 -4.659
H 2.273 0.481 0.722
C -2.561 2.386 2.187
H -1.700 -1.438 -1.935
H 1.037 0.896 2.729
H 1.937 -4.174 -6.119
C -1.786 3.035 4.570
H 4.054 -2.878 -5.281
H -0.148 -3.665 -5.013
H -2.902 -1.425 0.082
H -2.628 2.500 5.017
H -0.738 1.143 4.417
C -1.523 1.339 1.723
H 3.598 -4.362 -4.459
O 0.335 -3.560 -1.674
H -2.932 2.877 1.280
H 4.161 -2.201 -3.010
H -3.305 0.697 0.747
H -1.640 3.934 5.175
H -3.010 4.166 3.244
C 3.196 -2.598 -3.319
C 0.088 -2.498 -2.201
C -0.523 2.180 4.677
S 0.727 -1.200 0.907
C 0.873 1.952 2.498
H 1.190 2.355 -0.245
H 1.723 0.045 -0.876
H -0.280 -0.435 -1.778
C -2.160 3.484 3.164
H -0.222 2.164 5.726
H -1.350 4.081 2.743
C 0.647 2.685 3.823
C -2.054 -0.983 0.616
H 1.857 -2.428 -6.005
C -0.169 2.022 1.367
H -1.337 0.635 2.536
H -0.166 -1.513 -4.092
C 1.951 -3.341 -5.417
C -0.693 -1.405 -1.500
C 0.769 -3.454 -4.461
H -2.019 0.948 -0.380
H -0.864 -2.679 0.167
H 1.571 2.562 4.391
H -0.397 3.077 1.183
H 0.548 3.760 3.652
C 1.378 0.295 0.127
C 0.516 1.553 0.072
C 0.546 -2.191 -3.620
C -0.798 -1.601 0.005
H -0.217 1.461 -0.728
H -2.129 -1.330 1.649
S 2.067 -1.191 -3.425
H 1.816 2.328 2.087

Structure: O=C(C[C@@H]1CC[C@@H]2CCCCCC[C@H]2CCS1)[C@@H]1CCCCS1